Bond strengths (computed, gas phase, 298.15 K, some bonds left out, from a machine-learned potential, ±2 kJ/mol)

**O=C(O)CC=C=CC1CC1**

bond	radicals formed	bond dissociation enthalpy (kJ/mol)
C-O	O=[C]CC=C=CC1CC1 + hydroxyl radical, [OH]	455.7
C-H	O=C(O)CC=C=CC1[CH]C1 + hydrogen atom, [H]	455.2
C-H	O=C(O)CC=C=C[C]1CC1 + hydrogen atom, [H]	409.6
C-C	[CH]=C=CCC(=O)O + [CH]1CC1	370.4
C-H	O=C(O)C[C]=C=CC1CC1 + hydrogen atom, [H]	364.6
C-H	O=C(O)CC=C=[C]C1CC1 + hydrogen atom, [H]	363.2
C-H	O=C(O)[CH]C=C=CC1CC1 + hydrogen atom, [H]	342.8
C-C	O=[C]O + [CH2]C=C=CC1CC1	331.7
C-C	[CH2]C(=O)O + [CH]=C=CC1CC1	304.4

**COC(=O)C1CC(=O)N(N(C)C)C1**

bond	radicals formed	bond dissociation enthalpy (kJ/mol)
C-O	methoxy radical, C[O] + CN(C)N1CC([C]=O)CC1=O	422.7
C-H	[CH2]OC(=O)C1CC(=O)N(N(C)C)C1 + hydrogen atom, [H]	417.2
C-H	[CH2]N(C)N1CC(C(=O)OC)CC1=O + hydrogen atom, [H]	400.6
C-H	COC(=O)C1[CH]C(=O)N(N(C)C)C1 + hydrogen atom, [H]	400.5
C-H	COC(=O)C1[CH]N(N(C)C)C(=O)C1 + hydrogen atom, [H]	388.2
C-C	CO[C]=O + CN(C)N1C[CH]CC1=O	379.7
C-H	COC(=O)[C]1CC(=O)N(N(C)C)C1 + hydrogen atom, [H]	377.7
C-O	methyl radical, [CH3] + CN(C)N1CC(C([O])=O)CC1=O	368.9
N-N	COC(=O)C1C[N]C(=O)C1 + C[N]C	290.7
C-N	C[N]N1CC(C(=O)OC)CC1=O + methyl radical, [CH3]	282.8

**c1cc2c(s1)CCCN2**

bond	radicals formed	bond dissociation enthalpy (kJ/mol)
C-H	[c]1cc2c(s1)CCCN2 + hydrogen atom, [H]	491.3
C-H	[c]1csc2c1NCCC2 + hydrogen atom, [H]	482.5
C-H	[CH]1CNc2ccsc2C1 + hydrogen atom, [H]	419.7
C-H	[CH]1CCc2sccc2N1 + hydrogen atom, [H]	379.4
N-H	c1cc2c(s1)CCC[N]2 + hydrogen atom, [H]	350.0
C-H	[CH]1CCNc2ccsc21 + hydrogen atom, [H]	346.1

**O=C(C[N+](=O)[O-])c1cccc(C2CC2)c1**

bond	radicals formed	bond dissociation enthalpy (kJ/mol)
C-C	O=C(C[N+](=O)[O-])c1c[c]ccc1 + [CH]1CC1	476.4
C-H	O=C(C[N+](=O)[O-])c1c[c]cc(C2CC2)c1 + hydrogen atom, [H]	472.3
C-H	O=C(C[N+](=O)[O-])c1cc[c]c(C2CC2)c1 + hydrogen atom, [H]	471.1
C-H	O=C(C[N+](=O)[O-])c1[c]ccc(C2CC2)c1 + hydrogen atom, [H]	469.2
C-H	O=C(C[N+](=O)[O-])c1[c]c(C2CC2)ccc1 + hydrogen atom, [H]	465.3
C-H	O=C(C[N+](=O)[O-])c1cccc(C2[CH]C2)c1 + hydrogen atom, [H]	454.6
C-C	O=[C]C[N+](=O)[O-] + [c]1cccc(C2CC2)c1	418.3
C-H	O=C(C[N+](=O)[O-])c1cccc([C]2CC2)c1 + hydrogen atom, [H]	411.1
C-H	O=C([CH][N+](=O)[O-])c1cccc(C2CC2)c1 + hydrogen atom, [H]	406.7
C-C	O=[C]c1cccc(C2CC2)c1 + [CH2][N+](=O)[O-]	335.6
C-N	[CH2]C(=O)c1cccc(C2CC2)c1 + O=[N+][O-]	215.2

**C1CC2SCNC2CN1**

bond	radicals formed	bond dissociation enthalpy (kJ/mol)
C-H	[CH]1CNCC2NCSC12 + hydrogen atom, [H]	416.7
N-H	C1CC2SCNC2C[N]1 + hydrogen atom, [H]	403.0
C-H	C1CC2SCN[C]2CN1 + hydrogen atom, [H]	400.5
N-H	C1CC2SC[N]C2CN1 + hydrogen atom, [H]	396.1
C-H	[CH]1CC2SCNC2CN1 + hydrogen atom, [H]	389.1
C-H	[CH]1NC2CNCCC2S1 + hydrogen atom, [H]	386.4
C-H	[CH]1NCCC2SCNC12 + hydrogen atom, [H]	384.9
C-H	C1C[C]2SCNC2CN1 + hydrogen atom, [H]	383.6

**N#Cc1ccc(CC(=O)C(=O)CO)cc1**

bond	radicals formed	bond dissociation enthalpy (kJ/mol)
C-C	[C]#N + O=C(CO)C(=O)Cc1cc[c]cc1	558.3
C-H	N#Cc1[c]cc(CC(=O)C(=O)CO)cc1 + hydrogen atom, [H]	479.8
C-H	N#Cc1c[c]c(CC(=O)C(=O)CO)cc1 + hydrogen atom, [H]	478.3
O-H	N#Cc1ccc(CC(=O)C(=O)C[O])cc1 + hydrogen atom, [H]	457.5
C-C	N#Cc1cc[c]cc1 + [CH2]C(=O)C(=O)CO	399.2
C-O	[CH2]C(=O)C(=O)Cc1ccc(C#N)cc1 + hydroxyl radical, [OH]	363.8
C-H	N#Cc1ccc([CH]C(=O)C(=O)CO)cc1 + hydrogen atom, [H]	344.4
C-C	N#Cc1ccc(CC(=O)[C]=O)cc1 + [CH2]O	341.1
C-H	N#Cc1ccc(CC(=O)C(=O)[CH]O)cc1 + hydrogen atom, [H]	322.4
C-C	N#Cc1ccc(C[C]=O)cc1 + O=[C]CO	316.1
C-C	[CH2]c1ccc(C#N)cc1 + O=[C]C(=O)CO	299.1

**FC(F)C=CC=Cc1ccc(C(F)(F)F)cc1**

bond	radicals formed	bond dissociation enthalpy (kJ/mol)
C-C	[CH]=CC=CC(F)F + FC(F)(F)c1cc[c]cc1	494.9
C-C	[CH]=CC(F)F + [CH]=Cc1ccc(C(F)(F)F)cc1	493.4
C-F	F[C](F)c1ccc(C=CC=CC(F)F)cc1 + fluorine atom, [F]	487.3
C-H	FC(F)C=CC=Cc1c[c]c(C(F)(F)F)cc1 + hydrogen atom, [H]	478.0
C-H	FC(F)[C]=CC=Cc1ccc(C(F)(F)F)cc1 + hydrogen atom, [H]	473.8
C-H	FC(F)C=CC=Cc1[c]cc(C(F)(F)F)cc1 + hydrogen atom, [H]	471.2
C-C	FC(F)C=CC=Cc1cc[c]cc1 + F[C](F)F	462.4
C-C	F[CH]F + [CH]=CC=Cc1ccc(C(F)(F)F)cc1	442.6
C-H	FC(F)C=CC=[C]c1ccc(C(F)(F)F)cc1 + hydrogen atom, [H]	440.7
C-H	FC(F)C=C[C]=Cc1ccc(C(F)(F)F)cc1 + hydrogen atom, [H]	430.1
C-H	FC(F)C=[C]C=Cc1ccc(C(F)(F)F)cc1 + hydrogen atom, [H]	410.3
C-F	fluorine atom, [F] + F[CH]C=CC=Cc1ccc(C(F)(F)F)cc1	407.3
C-H	F[C](F)C=CC=Cc1ccc(C(F)(F)F)cc1 + hydrogen atom, [H]	343.6

**FC(F)(F)c1nc(Cl)cc(C2CC2)n1**

bond	radicals formed	bond dissociation enthalpy (kJ/mol)
C-F	fluorine atom, [F] + F[C](F)c1nc(Cl)cc(C2CC2)n1	492.0
C-H	FC(F)(F)c1nc(Cl)[c]c(C2CC2)n1 + hydrogen atom, [H]	486.0
C-C	FC(F)(F)c1n[c]cc(Cl)n1 + [CH]1CC1	479.9
C-H	FC(F)(F)c1nc(Cl)cc(C2[CH]C2)n1 + hydrogen atom, [H]	457.7
C-C	F[C](F)F + Clc1cc(C2CC2)n[c]n1	432.0
C-H	FC(F)(F)c1nc(Cl)cc([C]2CC2)n1 + hydrogen atom, [H]	429.6
C-Cl	FC(F)(F)c1n[c]cc(C2CC2)n1 + chlorine atom, [Cl]	388.1